Calculated bond dissociation enthalpies of N#CCC=COCCF (gas phase, 298.15 K, machine-learned potential, ±0.5 kcal/mol)

bond: radicals formed | bond dissociation enthalpy (kcal/mol)
C-O: N#CCC=C[O] + [CH2]CF | 63.7
C-H: N#C[CH]C=COCCF + hydrogen atom, [H] | 79.6
C-C: [CH2]OC=CCC#N + [CH2]F | 89.4
C-C: [CH2]C#N + [CH]=COCCF | 94.7
C-H: N#CCC=CO[CH]CF + hydrogen atom, [H] | 95.9
C-H: N#CCC=COC[CH]F + hydrogen atom, [H] | 100.3
C-O: [CH]=CCC#N + [O]CCF | 101.3
C-C: [C]#N + [CH2]C=COCCF | 104.7
C-H: N#CCC=[C]OCCF + hydrogen atom, [H] | 108.6
C-F: [CH2]COC=CCC#N + fluorine atom, [F] | 112.2
C-H: N#CC[C]=COCCF + hydrogen atom, [H] | 112.2